Computed geometry (isolated molecules, Å, at the energy minimum):

23
C8H10N4O
H -0.465 -0.807 4.707
H -2.193 0.310 -0.792
N -0.914 -0.635 1.198
H 1.347 1.493 -1.379
H 2.015 -0.137 -1.566
H 0.509 -2.165 -1.369
C -1.165 2.123 -0.820
C 1.290 0.206 1.166
N -0.989 3.199 -0.434
C 1.130 0.480 -1.718
C -0.355 -1.522 -1.535
H -0.553 -1.487 -2.607
N 1.403 0.116 2.480
C 0.318 -0.356 3.087
C -1.329 0.748 -1.290
O 0.388 -0.464 4.414
C 0.121 -0.179 0.499
H -1.213 -1.961 -1.030
H -1.521 0.766 -2.363
H 2.146 0.595 0.633
N -0.825 -0.729 2.516
H 0.934 0.519 -2.790
C -0.080 -0.113 -1.005
SMILES: CC(C)(CC#N)c1cnc(O)nn1